**Calculated reaction thermochemistry (isolated molecules, 298.15 K, machine-learned potential, ±3 kJ/mol)**

reaction: type; heat of reaction (kJ/mol); ΔG (kJ/mol)
- C=CCNC=COc1ccccc1 + chlorine (ClCl) = C=CCNC=COc1ccc(Cl)cc1 + hydrogen chloride (Cl): chlorination of the aromatic ring; -112; -111
- C=CCNC=COc1ccccc1 + hydrogen bromide (Br) = BrCCCNC=COc1ccccc1: addition of hydrogen bromide to the C=C bond; -72; -26
- C=CCNC=COc1ccccc1 + nitric acid (O[N+](=O)[O-]) = C=CCNC=COc1ccc([N+](=O)[O-])cc1 + water (O): nitration of the aromatic ring with nitric acid; -131; -124
- C=CCNC=COc1ccccc1 + 1,3-butadiene (C=CC=C) = C1=CCC(CNC=COc2ccccc2)CC1: Diels-Alder reaction with 1,3-butadiene; -167; -104
- C=CCNC=CP(C)C + 1,3-butadiene (C=CC=C) = CP(C)C=CNCC1CC=CCC1: Diels-Alder reaction with 1,3-butadiene; -168; -104
- C=CCNC=CP(C)C + bromine (BrBr) = CP(C)C=CNCC(Br)CBr: addition of bromine to the C=C bond; -125; -74
- C=CCNC=CP(C)C + water (O) = CC(O)CNC=CP(C)C: addition of water to the C=C bond; -58; -10
- C=CCNC=CP(C)C + hydrogen bromide (Br) = CC(Br)CNC=CP(C)C: addition of hydrogen bromide to the C=C bond; -84; -35
- C=CCNC=CS(C)=O + chlorine (ClCl) = C=CC(Cl)NC=CS(C)=O + hydrogen chloride (Cl): chlorination of a saturated carbon; -136; -133
- C=CCNC=CS(C)=O + bromine (BrBr) = C=CCNC(Br)C(Br)S(C)=O: addition of bromine to the C=C bond; -99; -53
- C=CCNC=CS(C)=O + hydrogen ([H][H]) = CCCNC=CS(C)=O: hydrogenation of the C=C bond; -117; -82
- C=CCNC=CS(C)=O + bromine (BrBr) = CS(=O)C=CNCC(Br)CBr: addition of bromine to the C=C bond; -129; -78
- C=CCNC=C[SiH3] + bromine (BrBr) = C=CCNC(Br)C([SiH3])Br: addition of bromine to the C=C bond; -100; -51
- C=CCNC=C[SiH3] + methane (C) = ethylene (C=C) + CCNC=C[SiH3]: exchange of groups with methane; 18; 14
- C=CCNC=C[SiH3] + water (O) = CC(O)CNC=C[SiH3]: addition of water to the C=C bond; -59; -10
- C=CCNC=C[SiH3] + 1,3-butadiene (C=CC=C) = [SiH3]C=CNCC1CC=CCC1: Diels-Alder reaction with 1,3-butadiene; -168; -106
- C=CCNC=C[Si](C)(C)C + bromine (BrBr) = C=CCNC(Br)C(Br)[Si](C)(C)C: addition of bromine to the C=C bond; -122; -71
- C=CCNC=C[Si](C)(C)C + 1,3-butadiene (C=CC=C) = C=CCNC1CC=CCC1[Si](C)(C)C: Diels-Alder reaction with 1,3-butadiene; -129; -66
- C=CCNC=C[Si](C)(C)C + water (O) = C=CCNC(O)C[Si](C)(C)C: addition of water to the C=C bond; -32; 15
- C=CCNC=C[Si](C)(C)C + hydrogen ([H][H]) = CCCNC=C[Si](C)(C)C: hydrogenation of the C=C bond; -127; -89
- C=CCNC=Cc1ccc(C(F)(F)F)cc1 + bromine (BrBr) = FC(F)(F)c1ccc(C=CNCC(Br)CBr)cc1: addition of bromine to the C=C bond; -128; -75
- C=CCNC=Cc1ccc(C(F)(F)F)cc1 + hydrogen chloride (Cl) = C=CCNCC(Cl)c1ccc(C(F)(F)F)cc1: addition of hydrogen chloride to the C=C bond; -26; 20
- C=CCNC=Cc1ccc(C(F)(F)F)cc1 + water (O) = CC(O)CNC=Cc1ccc(C(F)(F)F)cc1: addition of water to the C=C bond; -57; -8
- C=CCNC=Cc1ccc(C(F)(F)F)cc1 + methane (C) = C=CCNC=Cc1ccc(C)cc1 + fluoroform (FC(F)F): exchange of groups with methane; 28; 17